Calculated enthalpies of homolysis (isolated molecules, 298.15 K, machine-learned potential, ±0.02 eV)

**O=C(O)C1COC(CO)C1**

| bond | radicals formed | enthalpy of homolysis (eV) |
| --- | --- | --- |
| C-O | O=[C]C1COC(CO)C1 + [OH] | 4.750 |
| C-C | O=[C]O + OCC1C[CH]CO1 | 3.906 |
| C-C | O=C(O)C1C[CH]OC1 + [CH2]O | 3.682 |
| C-O | [CH2]C1CC(C(=O)O)CO1 + [OH] | 4.178 |
| O-H | [O]C(=O)C1COC(CO)C1 + [H] | 4.763 |
| C-H | O=C(O)[C]1COC(CO)C1 + [H] | 3.946 |
| C-H | O=C(O)C1[CH]OC(CO)C1 + [H] | 4.066 |
| C-H | O=C(O)C1CO[C](CO)C1 + [H] | 4.092 |
| C-H | O=C(O)C1COC([CH]O)C1 + [H] | 4.126 |
| O-H | [O]CC1CC(C(=O)O)CO1 + [H] | 4.658 |
| C-H | O=C(O)C1[CH]C(CO)OC1 + [H] | 4.353 |

**CC1(C(=O)O)CCCCCC1**

| bond | radicals formed | enthalpy of homolysis (eV) |
| --- | --- | --- |
| C-C | [CH3] + O=C(O)[C]1CCCCCC1 | 3.351 |
| C-C | C[C]1CCCCCC1 + O=[C]O | 3.797 |
| C-O | CC1([C]=O)CCCCCC1 + [OH] | 4.679 |
| C-H | [CH2]C1(C(=O)O)CCCCCC1 + [H] | 4.426 |
| O-H | CC1(C([O])=O)CCCCCC1 + [H] | 4.691 |
| C-H | CC1(C(=O)O)[CH]CCCCC1 + [H] | 4.195 |
| C-H | CC1(C(=O)O)C[CH]CCCC1 + [H] | 4.143 |
| C-H | CC1(C(=O)O)CC[CH]CCC1 + [H] | 4.169 |

**C=CCOC(C=C)[N+](=O)[O-]**

| bond | radicals formed | enthalpy of homolysis (eV) |
| --- | --- | --- |
| C-C | [CH]=C + [CH2]OC(C=C)[N+](=O)[O-] | 4.345 |
| C-O | [CH2]C=C + C=CC([O])[N+](=O)[O-] | 3.216 |
| C-O | C=CC[O] + C=C[CH][N+](=O)[O-] | 3.162 |
| C-C | C=CCO[CH][N+](=O)[O-] + [CH]=C | 4.126 |
| C-H | [CH]=CCOC(C=C)[N+](=O)[O-] + [H] | 4.863 |
| C-H | C=[C]COC(C=C)[N+](=O)[O-] + [H] | 4.747 |
| C-H | C=C[CH]OC(C=C)[N+](=O)[O-] + [H] | 3.628 |
| C-H | C=CCO[C](C=C)[N+](=O)[O-] + [H] | 3.579 |
| C-H | C=[C]C(OCC=C)[N+](=O)[O-] + [H] | 4.871 |
| C-H | [CH]=CC(OCC=C)[N+](=O)[O-] + [H] | 4.873 |
| C-N | C=C[CH]OCC=C + O=[N+][O-] | 1.930 |

**C=NOC(=O)Cc1ccccc1**

| bond | radicals formed | enthalpy of homolysis (eV) |
| --- | --- | --- |
| N-O | C=[N] + [O]C(=O)Cc1ccccc1 | 2.134 |
| C-O | C=N[O] + O=[C]Cc1ccccc1 | 3.104 |
| C-C | C=NO[C]=O + [CH2]c1ccccc1 | 3.393 |
| C-C | [CH2]C(=O)ON=C + [c]1ccccc1 | 4.259 |
| C-H | [CH]=NOC(=O)Cc1ccccc1 + [H] | 4.535 |
| C-H | C=NOC(=O)[CH]c1ccccc1 + [H] | 3.645 |
| C-H | C=NOC(=O)Cc1[c]cccc1 + [H] | 4.894 |
| C-H | C=NOC(=O)Cc1c[c]ccc1 + [H] | 4.882 |
| C-H | C=NOC(=O)Cc1cc[c]cc1 + [H] | 4.896 |